# Effects of one substituent (computed, isolated molecules, 298.15 K, ±2 kJ/mol)

## Bond dissociation enthalpy

substituent: molecule, product, bond dissociation enthalpy (kJ/mol)
isopropyl: CC(C)CC(O)(O)C(N)=O, CC(C)C[C](O)C(N)=O + [OH], 363.2
hydroxymethyl: NC(=O)C(O)(O)CCO, NC(=O)[C](O)CCO + [OH], 365.5
isopropenyl: C=C(C)CC(O)(O)C(N)=O, C=C(C)C[C](O)C(N)=O + [OH], 366.8
nitro: NC(=O)C(O)(O)C[N+](=O)[O-], NC(=O)[C](O)C[N+](=O)[O-] + [OH], 368.0
methylthio: CSCC(O)(O)C(N)=O, CSC[C](O)C(N)=O + [OH], 368.9
H: CC(O)(O)C(N)=O, C[C](O)C(N)=O + [OH], 370.7
4-chlorophenyl: NC(=O)C(O)(O)Cc1ccc(Cl)cc1, NC(=O)[C](O)Cc1ccc(Cl)cc1 + [OH], 371.8
methoxycarbonyl: COC(=O)CC(O)(O)C(N)=O, COC(=O)C[C](O)C(N)=O + [OH], 373.0

## Proton affinity

substituent: molecule, product, proton affinity (kJ/mol)
cyano: N#Cc1ccnc(-c2ccccc2)n1, N#Cc1cc[nH+]c(-c2ccccc2)n1, 879.0
fluoro: Fc1ccnc(-c2ccccc2)n1, Fc1cc[nH+]c(-c2ccccc2)n1, 906.1
acetyl: CC(=O)c1ccnc(-c2ccccc2)n1, CC(=O)c1cc[nH+]c(-c2ccccc2)n1, 910.9
methoxycarbonyl: COC(=O)c1ccnc(-c2ccccc2)n1, COC(=O)c1cc[nH+]c(-c2ccccc2)n1, 915.7
H: c1ccc(-c2ncccn2)cc1, c1ccc(-c2nccc[nH+]2)cc1, 920.7
mercapto: Sc1ccnc(-c2ccccc2)n1, Sc1cc[nH+]c(-c2ccccc2)n1, 933.7
acetoxy: CC(=O)Oc1ccnc(-c2ccccc2)n1, CC(=O)Oc1cc[nH+]c(-c2ccccc2)n1, 934.8
ethyl: CCc1ccnc(-c2ccccc2)n1, CCc1cc[nH+]c(-c2ccccc2)n1, 940.3
cyclobutyl: c1ccc(-c2nccc(C3CCC3)n2)cc1, c1ccc(-c2nc(C3CCC3)cc[nH+]2)cc1, 943.6
aminomethyl: NCc1ccnc(-c2ccccc2)n1, NCc1cc[nH+]c(-c2ccccc2)n1, 947.1
acetamido: CC(=O)Nc1ccnc(-c2ccccc2)n1, CC(=O)Nc1cc[nH+]c(-c2ccccc2)n1, 953.6